# Geometry, calculated (isolated molecules, Å, at the energy minimum)

24
C11H11NO
C -1.778 -2.079 0.375
H 0.248 0.880 1.809
O 2.313 1.937 0.018
N -2.527 1.868 -2.168
H 2.800 -0.787 -1.398
C -0.176 2.093 -1.040
C 2.759 -0.369 -0.392
H -0.276 2.564 -0.063
C -1.779 -1.837 1.743
H -2.349 -2.902 -0.031
H 2.314 -1.127 0.254
H -1.053 -1.444 -1.544
C -0.320 0.051 1.404
C -0.310 -0.192 0.029
H 0.451 2.745 -1.646
H 3.758 -0.127 -0.047
C 1.905 0.870 -0.383
C -1.049 -0.769 2.257
C -1.495 1.984 -1.661
H -2.346 -2.474 2.407
H 0.527 0.236 -1.875
C 0.476 0.714 -0.893
C -1.045 -1.260 -0.477
H -1.049 -0.574 3.320
SMILES: CC(=O)[C@H](CC#N)c1ccccc1